## Conformers of COc1scc(C=O)c1S(C)(=O)=O (computed, gas phase, atoms numbered as in the SMILES, hydrogens last, machine-learned potential, ±0.004 eV)

conformer	shape	relative energy (eV)
1	C1-O2-C3-S4 11°; C5-C6-C7-O8 2°; C6-C9-S10-C11 116°	0.000
2	C1-O2-C3-S4 -86°; C5-C6-C7-O8 -155°; C6-C9-S10-C11 -82°	0.061
3	C1-O2-C3-S4 1°; C5-C6-C7-O8 4°; C6-C9-S10-C11 167°	0.078
4	C1-O2-C3-S4 0°; C5-C6-C7-O8 0°; C6-C9-S10-C11 180°	0.079